Bond strengths (computed, gas phase, 298.15 K, some bonds left out, ±0.5 kcal/mol)

N#Cc1nc(CN)co1

bond: radicals formed; bond dissociation enthalpy (kcal/mol)
- C-C: [C]#N + NCc1co[c]n1; 133.1
- C-H: N#Cc1nc(CN)[c]o1 + [H] (hydrogen atom); 122.0
- C-C: N#Cc1n[c]co1 + [CH2]N; 104.7
- N-H: N#Cc1nc(C[NH])co1 + [H] (hydrogen atom); 99.8
- C-H: N#Cc1nc([CH]N)co1 + [H] (hydrogen atom); 81.0
- C-N: [CH2]c1coc(C#N)n1 + [NH2] (amino radical); 75.5

COCC(C)CCN

- C-H: [CH2]C(CCN)COC + [H] (hydrogen atom); 102.2
- N-H: COCC(C)CC[NH] + [H] (hydrogen atom); 100.4
- C-H: COCC(C)[CH]CN + [H] (hydrogen atom); 99.9
- C-H: [CH2]OCC(C)CCN + [H] (hydrogen atom); 96.4
- C-H: COC[C](C)CCN + [H] (hydrogen atom); 96.0
- C-H: CO[CH]C(C)CCN + [H] (hydrogen atom); 95.6
- C-H: COCC(C)C[CH]N + [H] (hydrogen atom); 92.2
- C-C: C[CH]COC + [CH2]CN; 89.0
- C-C: COC[CH]CCN + [CH3] (methyl radical); 88.8
- C-O: C[O] (methoxy radical) + [CH2]C(C)CCN; 86.7
- C-N: [CH2]CC(C)COC + [NH2] (amino radical); 85.3
- C-C: [CH2]OC + C[CH]CCN; 85.1
- C-O: [CH3] (methyl radical) + CC(C[O])CCN; 83.2
- C-C: [CH2]C(C)COC + [CH2]N; 82.0

Cc1cncc(C(O)c2ccccc2N(C)c2ccccc2)c1

- C-H: Cc1cncc(C(O)c2ccccc2N(C)c2cc[c]cc2)c1 + [H] (hydrogen atom); 113.9
- C-H: Cc1cncc(C(O)c2c[c]ccc2N(C)c2ccccc2)c1 + [H] (hydrogen atom); 113.0
- C-H: Cc1cncc(C(O)c2cc[c]cc2N(C)c2ccccc2)c1 + [H] (hydrogen atom); 112.8
- C-H: Cc1cncc(C(O)c2[c]cccc2N(C)c2ccccc2)c1 + [H] (hydrogen atom); 112.8
- C-H: Cc1cncc(C(O)c2ccc[c]c2N(C)c2ccccc2)c1 + [H] (hydrogen atom); 112.5
- C-H: Cc1[c]c(C(O)c2ccccc2N(C)c2ccccc2)cnc1 + [H] (hydrogen atom); 112.4
- C-H: Cc1cncc(C(O)c2ccccc2N(C)c2c[c]ccc2)c1 + [H] (hydrogen atom); 112.3
- C-H: Cc1cncc(C(O)c2ccccc2N(C)c2[c]cccc2)c1 + [H] (hydrogen atom); 111.7
- C-H: Cc1cn[c]c(C(O)c2ccccc2N(C)c2ccccc2)c1 + [H] (hydrogen atom); 106.5
- O-H: Cc1cncc(C([O])c2ccccc2N(C)c2ccccc2)c1 + [H] (hydrogen atom); 104.8
- C-C: [CH3] (methyl radical) + CN(c1ccccc1)c1ccccc1C(O)c1c[c]cnc1; 104.0
- C-H: [CH2]N(c1ccccc1)c1ccccc1C(O)c1cncc(C)c1 + [H] (hydrogen atom); 91.0
- C-H: [CH2]c1cncc(C(O)c2ccccc2N(C)c2ccccc2)c1 + [H] (hydrogen atom); 90.0
- C-C: Cc1cncc([CH]O)c1 + CN(c1[c]cccc1)c1ccccc1; 89.7
- C-N: Cc1cncc(C(O)c2[c]cccc2)c1 + C[N]c1ccccc1; 88.9
- C-C: Cc1c[c]cnc1 + CN(c1ccccc1)c1ccccc1[CH]O; 85.8
- C-N: C[N]c1ccccc1C(O)c1cncc(C)c1 + [c]1ccccc1 (phenyl radical); 85.4
- C-O: Cc1cncc([CH]c2ccccc2N(C)c2ccccc2)c1 + [OH] (hydroxyl radical); 80.6
- C-H: Cc1cncc([C](O)c2ccccc2N(C)c2ccccc2)c1 + [H] (hydrogen atom); 79.2
- C-N: Cc1cncc(C(O)c2ccccc2[N]c2ccccc2)c1 + [CH3] (methyl radical); 65.2